Computed electron affinities of radicals (gas phase, 298.15 K, from a machine-learned potential, ±0.02 eV)

radical	anion	electron affinity (eV)
CO[CH]C(=O)ON=CO	CO[CH-]C(=O)ON=CO	1.695
C[CH]C(=O)ON=CF	C[CH-]C(=O)ON=CF	1.842
[CH2]C(=O)ON=COC	[CH2-]C(=O)ON=COC	1.889
[CH2]C(=O)ON=CCC	[CH2-]C(=O)ON=CCC	1.902
[CH2]C(=O)ON=CSC	[CH2-]C(=O)ON=CSC	1.987
O=C([CH]CF)ON=CS	O=C([CH-]CF)ON=CS	2.533
COCC(=O)ON=C[O]	COCC(=O)ON=C[O-]	3.235
O=C(CCF)ON=C[S]	O=C(CCF)ON=C[S-]	3.338